# Conformers (computed, isolated molecules, atoms numbered as in the SMILES, hydrogens last, from a machine-learned potential, ±0.004 eV)

## O=C(/C=C/C(F)F)C[N+](=O)[O-]

conformer	shape	relative energy (eV)
1	O1-C2-C3-C4 -3°; C3-C4-C5-F6 123°; O1-C2-C8-N9 158°; C2-C8-N9-O10 101°	0.000
2	O1-C2-C3-C4 164°; C3-C4-C5-F6 6°; O1-C2-C8-N9 127°; C2-C8-N9-O10 127°	0.001
3	O1-C2-C3-C4 180°; C3-C4-C5-F6 122°; O1-C2-C8-N9 -1°; C2-C8-N9-O10 90°	0.007
4	O1-C2-C3-C4 167°; C3-C4-C5-F6 -125°; O1-C2-C8-N9 127°; C2-C8-N9-O10 -53°	0.027

## O=C(/C=C\C(F)F)C[N+](=O)[O-]

conformer	shape	relative energy (eV)
1	O1-C2-C3-C4 -16°; C3-C4-C5-F6 -146°; O1-C2-C8-N9 152°; C2-C8-N9-O10 107°	0.000
2	O1-C2-C3-C4 122°; C3-C4-C5-F6 -18°; O1-C2-C8-N9 157°; C2-C8-N9-O10 104°	0.053

## O=C(/C=C/C1CC1)CC(F)F

conformer	shape	relative energy (eV)
1	O1-C2-C3-C4 177°; C3-C4-C5-C6 -36°; O1-C2-C8-C9 16°; C2-C8-C9-F10 -170°	0.000
2	O1-C2-C3-C4 171°; C3-C4-C5-C6 -38°; O1-C2-C8-C9 -75°; C2-C8-C9-F10 -69°	0.013
3	O1-C2-C3-C4 0°; C3-C4-C5-C6 -38°; O1-C2-C8-C9 -15°; C2-C8-C9-F10 -75°	0.015
4	O1-C2-C3-C4 0°; C3-C4-C5-C6 144°; O1-C2-C8-C9 -112°; C2-C8-C9-F10 50°	0.019
5	O1-C2-C3-C4 -178°; C3-C4-C5-C6 -35°; O1-C2-C8-C9 -96°; C2-C8-C9-F10 -70°	0.102

## O=C(/C=C\C1CC1)CC(F)F

conformer	shape	relative energy (eV)
1	O1-C2-C3-C4 0°; C3-C4-C5-C6 147°; O1-C2-C8-C9 17°; C2-C8-C9-F10 -171°	0.000
2	O1-C2-C3-C4 170°; C3-C4-C5-C6 -151°; O1-C2-C8-C9 15°; C2-C8-C9-F10 73°	0.095
3	O1-C2-C3-C4 149°; C3-C4-C5-C6 137°; O1-C2-C8-C9 -53°; C2-C8-C9-F10 173°	0.104

## O=C(/C=C\C1CC1)CS

conformer	shape	relative energy (eV)
1	O1-C2-C3-C4 5°; C3-C4-C5-C6 146°; O1-C2-C8-S9 106°; C2-C8-S9-H19 -61°	0.000
2	O1-C2-C3-C4 -164°; C3-C4-C5-C6 157°; O1-C2-C8-S9 84°; C2-C8-S9-H19 -53°	0.107
3	O1-C2-C3-C4 179°; C3-C4-C5-C6 144°; O1-C2-C8-S9 3°; C2-C8-S9-H19 -3°	0.115

## O=C(/C=C/C1CC1)Cc1ccccc1

conformer	shape	relative energy (eV)
1	O1-C2-C3-C4 -177°; C3-C4-C5-C6 -143°; O1-C2-C8-C9 107°; C2-C8-C9-C10 -47°	0.000
2	O1-C2-C3-C4 -3°; C3-C4-C5-C6 146°; O1-C2-C8-C9 -108°; C2-C8-C9-C10 -115°	0.003
3	O1-C2-C3-C4 -2°; C3-C4-C5-C6 -32°; O1-C2-C8-C9 -115°; C2-C8-C9-C10 62°	0.070
4	O1-C2-C3-C4 -176°; C3-C4-C5-C6 -34°; O1-C2-C8-C9 101°; C2-C8-C9-C10 129°	0.073
5	O1-C2-C3-C4 0°; C3-C4-C5-C6 -72°; O1-C2-C8-C9 115°; C2-C8-C9-C10 -61°	0.081